Deprotonation enthalpies (computed, isolated molecules, 298.15 K, from a machine-learned potential, ±1.9 kJ/mol)

C#CCC(O)c1ccco1:

| ion formed | atom | deprotonation enthalpy (kJ/mol) |
| --- | --- | --- |
| C#CCC([O-])c1ccco1 | O | 1523 |
| [C-]#CCC(O)c1ccco1 | C | 1543 |

C#CCCC(O)CC:

| ion formed | atom | deprotonation enthalpy (kJ/mol) |
| --- | --- | --- |
| C#CCCC([O-])CC | O | 1539 |
| [C-]#CCCC(O)CC | C | 1550 |

C#CCCC(O)CO:

| ion formed | atom | deprotonation enthalpy (kJ/mol) |
| --- | --- | --- |
| C#CCCC([O-])CO | O | 1506 |
| C#CCCC(O)C[O-] | O | 1506 |
| [C-]#CCCC(O)CO | C | 1535 |

C=C(C)C(C)O:

| ion formed | atom | deprotonation enthalpy (kJ/mol) |
| --- | --- | --- |
| C=C(C)C(C)[O-] | O | 1559 |